Vibrations of CN(C)[C@@H]1[C@@H](C(N)=O)[C@H]2NCN[C@]2(B(O)O)C[C@H]1F, C10H20BFN4O3, computed (gas phase, harmonic)

Vibrational wavenumbers, cm⁻¹: 27, 55, 62, 74, 87, 105, 133, 144, 172, 186, 223, 232, 240, 261, 274, 284, 291, 296, 308, 328, 374, 395, 405, 443, 466, 468, 510, 548, 562, 589, 594, 625, 655, 674, 690, 702, 772, 800, 833, 847, 886, 904, 925, 973, 989, 1004, 1028, 1041, 1058, 1073, 1079, 1090, 1098, 1104, 1118, 1122, 1126, 1148, 1161, 1176, 1183, 1194, 1231, 1236, 1246, 1274, 1290, 1300, 1319, 1327, 1332, 1366, 1378, 1383, 1401, 1418, 1428, 1438, 1439, 1446, 1451, 1457, 1477, 1490, 1503, 1505, 1510, 1526, 1551, 1628, 1768, 2919, 2928, 2936, 2996, 3037, 3040, 3062, 3067, 3068, 3070, 3080, 3125, 3129, 3133, 3521, 3542, 3597, 3673, 3734, 3847
Zero-point energy: 866.3 kJ/mol
Entropy at 298.15 K (vibrations below 60 cm^-1 counted as 60): 582.1 J/(mol K)
Rotational constants (GHz): 0.527, 0.354, 0.297